# Hydrogenation of the C=O bond with [H][H] by substituent (calculated, gas phase, 298.15 K, machine-learned potential, ±0.02 eV)

{"substituent": "difluoromethyl", "molecule": "CN(C)CC(=O)C(F)F", "product": "CN(C)CC(O)C(F)F", "reaction_enthalpy_ev": -1.033}
{"substituent": "chloromethyl", "molecule": "CN(C)CC(=O)CCl", "product": "CN(C)CC(O)CCl", "reaction_enthalpy_ev": -0.863}
{"substituent": "H", "molecule": "CN(C)CC=O", "product": "CN(C)CCO", "reaction_enthalpy_ev": -0.852}
{"substituent": "cyanomethyl", "molecule": "CN(C)CC(=O)CC#N", "product": "CN(C)CC(O)CC#N", "reaction_enthalpy_ev": -0.832}
{"substituent": "propargyl", "molecule": "C#CCC(=O)CN(C)C", "product": "C#CCC(O)CN(C)C", "reaction_enthalpy_ev": -0.815}
{"substituent": "carboxymethyl", "molecule": "CN(C)CC(=O)CC(=O)O", "product": "CN(C)CC(O)CC(=O)O", "reaction_enthalpy_ev": -0.768}
{"substituent": "allyl", "molecule": "C=CCC(=O)CN(C)C", "product": "C=CCC(O)CN(C)C", "reaction_enthalpy_ev": -0.761}
{"substituent": "aminomethyl", "molecule": "CN(C)CC(=O)CN", "product": "CN(C)CC(O)CN", "reaction_enthalpy_ev": -0.761}
{"substituent": "4-(trifluoromethyl)phenyl", "molecule": "CN(C)CC(=O)c1ccc(C(F)(F)F)cc1", "product": "CN(C)CC(O)c1ccc(C(F)(F)F)cc1", "reaction_enthalpy_ev": -0.743}
{"substituent": "benzyl", "molecule": "CN(C)CC(=O)Cc1ccccc1", "product": "CN(C)CC(O)Cc1ccccc1", "reaction_enthalpy_ev": -0.725}
{"substituent": "2-hydroxyethyl", "molecule": "CN(C)CC(=O)CCO", "product": "CN(C)CC(O)CCO", "reaction_enthalpy_ev": -0.697}
{"substituent": "vinyl", "molecule": "C=CC(=O)CN(C)C", "product": "C=CC(O)CN(C)C", "reaction_enthalpy_ev": -0.682}